Geometry of O=C[C@H]([SiH3])/C=C\c1ccc(Cl)cc1, C10H11ClOSi, computed (gas phase, Å, at the energy minimum):

24
O=C[C@H]([SiH3])/C=C\c1ccc(Cl)cc1
H 3.008 1.166 0.744
C 3.436 -0.704 -0.196
H -1.289 2.257 1.325
C 2.902 -1.904 -0.646
H 4.493 -0.510 -0.304
Cl 3.940 -3.082 -1.372
C -0.847 1.432 0.782
C -2.356 1.998 -1.120
H -2.500 -1.421 0.910
Si -3.082 -0.176 0.377
C 2.595 0.231 0.390
H -4.052 -0.502 -0.688
H 0.865 1.603 1.929
H 1.155 -3.128 -0.836
C -1.687 0.904 -0.335
C 1.549 -2.179 -0.504
H -1.124 0.276 -1.028
O -2.562 3.114 -0.707
C 0.387 1.043 1.134
H -3.748 0.577 1.451
H -0.325 -1.467 0.222
H -2.698 1.701 -2.127
C 1.222 -0.002 0.520
C 0.719 -1.229 0.078

Rotational constants (GHz): 1.362, 0.250, 0.232